# Calculated reaction thermochemistry (isolated molecules, 298.15 K, ±3 kJ/mol)

{"reaction": "CC(Cl)c1ccnc(O)c1 + Cl (hydrogen chloride) ⇌ CCc1ccnc(O)c1 + ClCl (chlorine)", "reaction_enthalpy_kj_per_mol": 122, "gibbs_energy_of_reaction_kj_per_mol": 119}
{"reaction": "CC (ethane) + Cc1ccnc(O)c1 ⇌ CCc1ccnc(O)c1 + C (methane)", "reaction_enthalpy_kj_per_mol": -11, "gibbs_energy_of_reaction_kj_per_mol": -5}